Calculated forces (±0.009 eV/Å), one bond to hydrogen stretched or pressed. Atoms in the order of the SMILES, hydrogens last

| molecule | bond | relaxed length (Å) | length (Å) | force on H, away from its neighbour (eV/Å) | energy above the relaxed shape (eV) |
| --- | --- | --- | --- | --- | --- |
| ClC/C=C/[C@H]1C[C@@H]1Oc1ccccc1 | C14–H27 | 1.08 | 0.95 | 6.73 | 0.38 |